# Reaction enthalpies from bond strengths, computed (isolated molecules, 298.15 K, bond dissociation enthalpies in kJ/mol, ±2 kJ/mol)

CN(C)CC(C)(C)N(C)C + C (methane) -> CC (ethane) + CC(CN(C)C)N(C)C; broken C-C in CN(C)CC(C)(C)N(C)C 324.7, C-H in C (methane) 438.0; formed C-C in CC (ethane) 376.5, C-H in CC(CN(C)C)N(C)C 375.2; ΔH 762.7 - 751.7 = 11.0 kJ/mol